## Electron affinities of radicals, computed (gas phase, 298.15 K, ±2 kJ/mol)

radical: anion; electron affinity (kJ/mol)
- CC(C)(C)[C](N)C(=O)OCC1CC1: CC(C)(C)[C-](N)C(=O)OCC1CC1; 100.0
- CC(C)(C)C([NH])C(=O)OCC1CC1: CC(C)(C)C([NH-])C(=O)OCC1CC1; 127.1